Isomers (calculated, gas phase, 298.15 K)

C12H11N6O4P (±1 kcal/mol)

isomer,enthalpy above the lowest of these (kcal/mol)
CP(C)c1c(C#Cc2nn[nH]n2)ccc(NC(=O)O)c1[N+](=O)[O-],0.0
C#CC[P@](C)c1nc(O[C@@H](Oc2ccno2)n2ncnn2)co1,29.4

C11H21ClO3S (±0.3 kcal/mol)

isomer,enthalpy above the lowest of these (kcal/mol)
CC(C)([C@H](Cl)S(C)(=O)=O)[C@@H]1CCCC[C@H]1O,0.0
CC(C)([C@H](Cl)S(C)(=O)=O)[C@@H]1CCCC[C@@H]1O,1.2
CC(C)([C@H]1CCCC[C@H]1O)[C@H](Cl)S(C)(=O)=O,1.6
CC(C)([C@H]1CCCC[C@@H]1O)[C@H](Cl)S(C)(=O)=O,2.4

C7H10O4S (±0.5 kcal/mol)

isomer,enthalpy above the lowest of these (kcal/mol)
CC(=O)/C=C/C(=O)OC[S@](C)=O,0.0
C#CCCOC(=O)CS(C)(=O)=O,12.4
C=C[C@H](O)/C=C/C(=O)S(C)(=O)=O,14.6

C8H11N3O3 (±0.6 kcal/mol)

isomer,enthalpy above the lowest of these (kcal/mol)
NC(=O)c1nc2c(o1)C[C@H](NO)CC2,0.0
CC(=O)[C@H](CO)COc1cnnnc1,36.6
COc1cc([N+](=O)[O-])cc(N(C)C)n1,47.5

C13H16N2O (±0.7 kcal/mol)

isomer,enthalpy above the lowest of these (kcal/mol)
CO/C(Cc1ccc(C)cc1)=N/CCC#N,0.0
Nc1ccc(/C=N/C(=O)CC2CCC2)cc1,3.7
C#CCC/C(=N\Cc1ccc(N)cc1)OC,36.5

C15H20N4O (±0.3 kcal/mol)

isomer,enthalpy above the lowest of these (kcal/mol)
C#CN([C@H](C(C)=O)n1cccn1)[C@@H]1CN[C@@H]2CCC[C@@H]21,0.0
C#CN([C@H](C(C)=O)n1cccn1)[C@@H]1CN[C@H]2CCC[C@H]21,0.2
C#CN([C@H](C(C)=O)n1cccn1)[C@@H]1CN[C@H]2CCC[C@@H]21,11.4
C#CN([C@H]1CN[C@@H]2CCC[C@H]21)[C@H](C(C)=O)n1cccn1,11.9

C8H12O3 (±0.2 kcal/mol)

isomer,enthalpy above the lowest of these (kcal/mol)
C=C(CO/C=C/C)C(=O)OC,0.0
C=C(CO/C=C\C)C(=O)OC,0.7

C7H11F3O2S (±0.2 kcal/mol)

isomer,enthalpy above the lowest of these (kcal/mol)
CS(=O)(=O)[C@H]1CC[C@H](C(F)(F)F)C1,0.0
CS(=O)(=O)[C@H]1CC[C@@H](C(F)(F)F)C1,0.4